# Bonds broken and formed, calculated (isolated molecules, 298.15 K, bond dissociation enthalpies in kJ/mol, from a machine-learned potential, ±2 kJ/mol)

O=C(O)c1nc([N+](=O)[O-])c[nH]1 + hydrogen bromide, Br → O=[N+]([O-])c1c[nH]c(Br)n1 + formic acid, O=CO; broken C-C in O=C(O)c1nc([N+](=O)[O-])c[nH]1 469.0, Br-H in hydrogen bromide, Br 364.7; formed C-Br in O=[N+]([O-])c1c[nH]c(Br)n1 350.7, C-H in formic acid, O=CO 411.6; ΔH 833.7 - 762.3 = 71.4 kJ/mol

O=Cc1c[nH]c(C(F)(F)F)n1 + bromine, BrBr → FC(F)(F)c1nc(Br)c[nH]1 + O=CBr; broken C-C in O=Cc1c[nH]c(C(F)(F)F)n1 437.7, Br-Br in bromine, BrBr 192.5; formed C-Br in FC(F)(F)c1nc(Br)c[nH]1 354.6, C-Br in O=CBr 283.1; ΔH 630.2 - 637.7 = -7.5 kJ/mol

O=Cc1c[nH]c(CO)n1 + hydrogen, [H][H] → methanol, CO + O=Cc1c[nH]cn1; broken C-C in O=Cc1c[nH]c(CO)n1 446.8, H-H in hydrogen, [H][H] 435.4; formed C-H in methanol, CO 401.6, C-H in O=Cc1c[nH]cn1 490.4; ΔH 882.2 - 892.0 = -9.8 kJ/mol

O=Cc1c[nH]c(F)n1 + hydrogen fluoride, F → fluorine, FF + O=Cc1c[nH]cn1; broken F-C in O=Cc1c[nH]c(F)n1 540.4, F-H in hydrogen fluoride, F 570.3; formed F-F in fluorine, FF 160.4, C-H in O=Cc1c[nH]cn1 490.4; ΔH 1110.7 - 650.8 = 459.9 kJ/mol

O=Cc1c[nH]c(S)n1 + methane, C → CC(=O)c1c[nH]c(S)n1 + hydrogen, [H][H]; broken C-H in O=Cc1c[nH]c(S)n1 385.1, C-H in methane, C 438.0; formed C-C in CC(=O)c1c[nH]c(S)n1 366.8, H-H in hydrogen, [H][H] 435.4; ΔH 823.1 - 802.2 = 20.9 kJ/mol

O=Cc1nc(-c2ccccc2)c[nH]1 + hydrogen chloride, Cl → chlorobenzene, Clc1ccccc1 + O=Cc1ncc[nH]1; broken C-C in O=Cc1nc(-c2ccccc2)c[nH]1 522.0, Cl-H in hydrogen chloride, Cl 431.1; formed C-Cl in chlorobenzene, Clc1ccccc1 405.4, C-H in O=Cc1ncc[nH]1 492.5; ΔH 953.1 - 897.9 = 55.2 kJ/mol

O=Cc1nc(C2CC2)c[nH]1 + hydrogen peroxide, OO → O=Cc1nc(O)c[nH]1 + hydroxycyclopropane, OC1CC1; broken C-C in O=Cc1nc(C2CC2)c[nH]1 501.2, O-O in hydrogen peroxide, OO 209.5; formed C-O in O=Cc1nc(O)c[nH]1 491.9, C-O in hydroxycyclopropane, OC1CC1 429.6; ΔH 710.7 - 921.5 = -210.8 kJ/mol